## Calculated bond strengths (isolated molecules, 298.15 K, some bonds left out, machine-learned potential, ±0.019 eV)

### C#CC=CCCl

bond: radicals formed | bond dissociation enthalpy (eV)
C-C: [C]#C + [CH]=CCCl | 6.019
C-H: [C]#CC=CCCl + [H] (hydrogen atom) | 5.691
C-H: C#CC=[C]CCl + [H] (hydrogen atom) | 4.787
C-H: C#C[C]=CCCl + [H] (hydrogen atom) | 4.442
C-C: [CH]=CC#C + [CH2]Cl | 4.400
C-H: C#CC=C[CH]Cl + [H] (hydrogen atom) | 3.482
C-Cl: C#CC=C[CH2] + [Cl] (chlorine atom) | 2.827

### C#CC=COOC

C-C: [C]#C + [CH]=COOC | 6.108
C-H: [C]#CC=COOC + [H] (hydrogen atom) | 5.473
C-H: C#C[C]=COOC + [H] (hydrogen atom) | 4.504
C-O: [CH]=CC#C + CO[O] | 3.646
C-O: C#CC=CO[O] + [CH3] (methyl radical) | 3.020
O-O: C#CC=C[O] + C[O] (methoxy radical) | 0.417

### C#CC=COS(=O)(=O)O

C-C: [C]#C + [CH]=COS(=O)(=O)O | 6.091
C-H: [C]#CC=COS(=O)(=O)O + [H] (hydrogen atom) | 5.705
C-H: C#CC=[C]OS(=O)(=O)O + [H] (hydrogen atom) | 4.929
O-H: C#CC=COS([O])(=O)=O + [H] (hydrogen atom) | 4.779
C-H: C#C[C]=COS(=O)(=O)O + [H] (hydrogen atom) | 4.520
C-O: [CH]=CC#C + [O]S(=O)(=O)O | 4.406
O-S: C#CC=CO[S](=O)=O + [OH] (hydroxyl radical) | 4.015
O-S: C#CC=C[O] + O=[S](=O)O | 2.244

### C#CC=CS

C-C: [C]#C + [CH]=CS | 6.095
C-H: [C]#CC=CS + [H] (hydrogen atom) | 5.444
C-H: C#CC=[C]S + [H] (hydrogen atom) | 4.708
C-H: C#C[C]=CS + [H] (hydrogen atom) | 4.475
C-S: [CH]=CC#C + [SH] (sulfanyl radical) | 3.952
S-H: C#CC=C[S] + [H] (hydrogen atom) | 3.513

### C#CCC=CBr

C-H: [C]#CCC=CBr + [H] (hydrogen atom) | 5.795
C-H: C#CCC=[C]Br + [H] (hydrogen atom) | 4.737
C-H: C#CC[C]=CBr + [H] (hydrogen atom) | 4.703
C-C: [C]#C + [CH2]C=CBr | 4.702
C-C: C#C[CH2] + [CH]=CBr | 3.836
C-Br: [CH]=CCC#C + [Br] (bromine atom) | 3.513
C-H: C#C[CH]C=CBr + [H] (hydrogen atom) | 3.399

### C#CCC=CC

C-H: [C]#CCC=CC + [H] (hydrogen atom) | 5.781
C-C: [C]#C + [CH2]C=CC | 4.771
C-H: C#CC[C]=CC + [H] (hydrogen atom) | 4.764
C-H: C#CCC=[C]C + [H] (hydrogen atom) | 4.722
C-C: [CH]=CCC#C + [CH3] (methyl radical) | 4.443
C-C: C#C[CH2] + [CH]=CC | 3.890
C-H: C#CCC=C[CH2] + [H] (hydrogen atom) | 3.798
C-H: C#C[CH]C=CC + [H] (hydrogen atom) | 3.394

### C#CCC=CC#N

C-H: [C]#CCC=CC#N + [H] (hydrogen atom) | 5.801
C-C: [CH]=CCC#C + [C]#N | 5.792
C-H: C#CC[C]=CC#N + [H] (hydrogen atom) | 4.841
C-H: C#CCC=[C]C#N + [H] (hydrogen atom) | 4.697
C-C: [C]#C + [CH2]C=CC#N | 4.663
C-C: C#C[CH2] + [CH]=CC#N | 4.030
C-H: C#C[CH]C=CC#N + [H] (hydrogen atom) | 3.361

### C#CCC=CC(=O)O

C-H: [C]#CCC=CC(=O)O + [H] (hydrogen atom) | 5.795
C-H: C#CCC=[C]C(=O)O + [H] (hydrogen atom) | 4.951
C-H: C#CC[C]=CC(=O)O + [H] (hydrogen atom) | 4.827
O-H: C#CCC=CC([O])=O + [H] (hydrogen atom) | 4.754
C-O: C#CCC=C[C]=O + [OH] (hydroxyl radical) | 4.722
C-C: [C]#C + [CH2]C=CC(=O)O | 4.691
C-C: [CH]=CCC#C + O=[C]O | 4.606
C-C: C#C[CH2] + [CH]=CC(=O)O | 3.972
C-H: C#C[CH]C=CC(=O)O + [H] (hydrogen atom) | 3.375